Calculated torsional profiles (gas phase, the rest relaxed at each angle, atoms numbered as in the SMILES, hydrogens last, ±0.1 kcal/mol)

**O=C(O)C#[N+][O-]**

O1-C2-O3-H7 angle (degrees),relative energy (kcal/mol)
-150,5.5
-120,10.0
-90,11.8
-60,8.1
-30,2.6
0,0.0
30,2.6
60,8.1
90,11.8
120,10.0
150,5.5
180,3.5

**Oc1cncs1**

H7-O1-C2-C3 angle (degrees),relative energy (kcal/mol)
-150,0.6
-120,0.7
-90,1.0
-60,0.9
-30,0.3
0,0.0
30,0.3
60,0.9
90,1.0
120,0.7
150,0.6
180,0.7

**O=Cn1ccc(=O)cc1**

O1-C2-N3-C4 angle (degrees),relative energy (kcal/mol)
-150,2.4
-120,8.8
-90,16.2
-60,9.5
-30,2.6
0,0.0
30,2.6
60,9.5
90,16.2
120,8.8
150,2.4
180,0.0

**CC(C)c1cnc[nH]1**

C1-C2-C4-C5 angle (degrees),relative energy (kcal/mol)
-150,0.6
-120,0.0
-90,0.5
-60,1.1
-30,0.4
0,0.0
30,0.4
60,1.1
90,0.5
120,0.0
150,0.6
180,1.2

**O=C1C=CC[C@@H]([C@@H]2CO2)C1**

C5-C6-C7-C8 angle (degrees),relative energy (kcal/mol)
-150,3.2
-120,1.1
-90,0.0
-60,1.8
-30,3.4
0,1.6
30,0.6
60,1.5
90,3.2
120,0.8
150,0.0
180,1.5

**CS/C=C/C#N**

C1-S2-C3-C4 angle (degrees),relative energy (kcal/mol)
-150,2.2
-120,3.9
-90,5.9
-60,5.7
-30,2.1
0,0.0
30,2.1
60,5.7
90,5.9
120,3.9
150,2.2
180,1.8